**Computed conformers of CCO[C@@]12CCS[C@@H](C(C)C)N[C@@H]1C[C@H](N)CC2 (isolated molecules, atoms numbered as in the SMILES, hydrogens last, ±0.4 kJ/mol)**

conformer: shape | energy above the lowest (kJ/mol)
- 1: C1-C2-O3-C4 -170°; C2-O3-C4-C5 -168°; S7-C8-C9-C10 62°; C14-C15-N16-H41 -63°; O3 on C4 equatorial; C5 on C4 axial; N12 on C13 equatorial; N16 on C15 equatorial | 0.0
- 2: C1-C2-O3-C4 171°; C2-O3-C4-C5 52°; S7-C8-C9-C10 62°; C14-C15-N16-H41 -63°; O3 on C4 equatorial; C5 on C4 axial; N12 on C13 equatorial; N16 on C15 equatorial | 1.0
- 3: C1-C2-O3-C4 175°; C2-O3-C4-C5 52°; S7-C8-C9-C10 -175°; C14-C15-N16-H41 53° | 7.2
- 4: C1-C2-O3-C4 -174°; C2-O3-C4-C5 55°; S7-C8-C9-C10 -173°; C14-C15-N16-H41 53° | 7.4
- 5: C1-C2-O3-C4 -177°; C2-O3-C4-C5 54°; S7-C8-C9-C10 76°; C14-C15-N16-H41 178° | 9.6